Bond strengths (computed, gas phase, 298.15 K, machine-learned potential, ±0.03 eV):

CC(=O)OC1CCN(Cc2ccccc2)C1

bond	radicals formed	bond dissociation enthalpy (eV)
C-C	methyl radical, [CH3] + O=[C]OC1CCN(Cc2ccccc2)C1	4.080
C-O	acetyl radical, C[C]=O + [O]C1CCN(Cc2ccccc2)C1	4.342
C-O	CC([O])=O + [CH]1CCN(Cc2ccccc2)C1	3.843
C-N	CC(=O)OC1CC[N]C1 + benzyl radical, [CH2]c1ccccc1	2.892
C-C	[CH2]N1CCC(OC(C)=O)C1 + phenyl radical, [c]1ccccc1	4.127
C-H	[CH2]C(=O)OC1CCN(Cc2ccccc2)C1 + hydrogen atom, [H]	4.274
C-H	CC(=O)O[C]1CCN(Cc2ccccc2)C1 + hydrogen atom, [H]	4.282
C-H	CC(=O)OC1[CH]CN(Cc2ccccc2)C1 + hydrogen atom, [H]	4.288
C-H	CC(=O)OC1C[CH]N(Cc2ccccc2)C1 + hydrogen atom, [H]	4.019
C-H	CC(=O)OC1CCN([CH]c2ccccc2)C1 + hydrogen atom, [H]	3.630
C-H	CC(=O)OC1CCN(Cc2[c]cccc2)C1 + hydrogen atom, [H]	4.886
C-H	CC(=O)OC1CCN(Cc2c[c]ccc2)C1 + hydrogen atom, [H]	4.877
C-H	CC(=O)OC1CCN(Cc2cc[c]cc2)C1 + hydrogen atom, [H]	4.892
C-H	CC(=O)OC1[CH]N(Cc2ccccc2)CC1 + hydrogen atom, [H]	3.829

CSC1(C(=O)O)CNC(N(C)CC2CCCCC2)C1

bond	radicals formed	bond dissociation enthalpy (eV)
C-S	methyl radical, [CH3] + CN(CC1CCCCC1)C1CC([S])(C(=O)O)CN1	3.220
C-S	C[S] + CN(CC1CCCCC1)C1C[C](C(=O)O)CN1	2.708
C-C	CS[C]1CNC(N(C)CC2CCCCC2)C1 + O=[C]O	3.660
C-O	CSC1([C]=O)CNC(N(C)CC2CCCCC2)C1 + hydroxyl radical, [OH]	4.670
C-N	CSC1(C(=O)O)C[CH]NC1 + C[N]CC1CCCCC1	3.282
C-N	CSC1(C(=O)O)CNC([N]CC2CCCCC2)C1 + methyl radical, [CH3]	3.387
C-N	C[N]C1CC(SC)(C(=O)O)CN1 + [CH2]C1CCCCC1	3.397
C-C	[CH2]N(C)C1CC(SC)(C(=O)O)CN1 + [CH]1CCCCC1	3.498
C-H	[CH2]SC1(C(=O)O)CNC(N(C)CC2CCCCC2)C1 + hydrogen atom, [H]	4.105
O-H	CSC1(C([O])=O)CNC(N(C)CC2CCCCC2)C1 + hydrogen atom, [H]	4.640
C-H	CSC1(C(=O)O)[CH]NC(N(C)CC2CCCCC2)C1 + hydrogen atom, [H]	3.930
N-H	CSC1(C(=O)O)C[N]C(N(C)CC2CCCCC2)C1 + hydrogen atom, [H]	4.083
C-H	CSC1(C(=O)O)CN[C](N(C)CC2CCCCC2)C1 + hydrogen atom, [H]	3.906
C-H	[CH2]N(CC1CCCCC1)C1CC(SC)(C(=O)O)CN1 + hydrogen atom, [H]	3.995
C-H	CSC1(C(=O)O)CNC(N(C)[CH]C2CCCCC2)C1 + hydrogen atom, [H]	4.012
C-H	CSC1(C(=O)O)CNC(N(C)C[C]2CCCCC2)C1 + hydrogen atom, [H]	4.190
C-H	CSC1(C(=O)O)CNC(N(C)CC2[CH]CCCC2)C1 + hydrogen atom, [H]	4.305
C-H	CSC1(C(=O)O)CNC(N(C)CC2C[CH]CCC2)C1 + hydrogen atom, [H]	4.288
C-H	CSC1(C(=O)O)CNC(N(C)CC2CC[CH]CC2)C1 + hydrogen atom, [H]	4.238
C-H	CSC1(C(=O)O)[CH]C(N(C)CC2CCCCC2)NC1 + hydrogen atom, [H]	4.278

CC(C)c1nnsc1Br

bond	radicals formed	bond dissociation enthalpy (eV)
C-C	methyl radical, [CH3] + C[CH]c1nnsc1Br	3.390
C-C	isopropyl radical, C[CH]C + Brc1[c]nns1	4.736
C-Br	CC(C)c1[c]snn1 + bromine atom, [Br]	3.625
C-H	[CH2]C(C)c1nnsc1Br + hydrogen atom, [H]	4.457
C-H	C[C](C)c1nnsc1Br + hydrogen atom, [H]	3.877

OCc1c[nH]c2cc(F)ccc12

bond	radicals formed	bond dissociation enthalpy (eV)
C-O	hydroxyl radical, [OH] + [CH2]c1c[nH]c2cc(F)ccc12	3.531
C-C	[CH2]O + Fc1ccc2[c]c[nH]c2c1	4.649
C-F	OCc1c[nH]c2c[c]ccc12 + fluorine atom, [F]	5.480
O-H	[O]Cc1c[nH]c2cc(F)ccc12 + hydrogen atom, [H]	4.590
C-H	O[CH]c1c[nH]c2cc(F)ccc12 + hydrogen atom, [H]	3.689
C-H	OCc1[c][nH]c2cc(F)ccc12 + hydrogen atom, [H]	5.179
N-H	OCC1=C[N]c2cc(F)ccc21 + hydrogen atom, [H]	3.961
C-H	OCc1c[nH]c2[c]c(F)ccc12 + hydrogen atom, [H]	5.038
C-H	OCc1c[nH]c2cc(F)[c]cc12 + hydrogen atom, [H]	5.005
C-H	OCc1c[nH]c2cc(F)c[c]c12 + hydrogen atom, [H]	4.948